**Deprotonation enthalpies (computed, isolated molecules, 298.15 K, from a machine-learned potential, ±0.4 kcal/mol)**

CSCC(C)C#N:

| ion formed | atom | deprotonation enthalpy (kcal/mol) |
| --- | --- | --- |
| CSC[C-](C)C#N | C | 364.2 |

CSCC(C)O:

| ion formed | atom | deprotonation enthalpy (kcal/mol) |
| --- | --- | --- |
| CSCC(C)[O-] | O | 370.2 |